Heats of reaction (computed, isolated molecules, 298.15 K, ±0.02 eV)

{"reaction": "N=C=NCO + chlorine, ClCl -> N=C=NC(O)Cl + hydrogen chloride, Cl", "type": "chlorination of a saturated carbon", "delta_h_ev": -1.404, "gibbs_energy_of_reaction_ev": -1.371}
{"reaction": "N=C=NCO -> N=C=NC=O + hydrogen, [H][H]", "type": "loss of hydrogen from the alcohol", "delta_h_ev": 0.496, "gibbs_energy_of_reaction_ev": 0.129}
{"reaction": "CCOC(C)=S + chlorine, ClCl -> CCOC(=S)CCl + hydrogen chloride, Cl", "type": "chlorination of a saturated carbon", "delta_h_ev": -1.049, "gibbs_energy_of_reaction_ev": -1.018}
{"reaction": "CCOC(C)=S + methane, C -> ethane, CC + CCOC=S", "type": "exchange of groups with methane", "delta_h_ev": 0.379, "gibbs_energy_of_reaction_ev": 0.366}
{"reaction": "COCCCCCCl + chlorine, ClCl -> COCCCCC(Cl)Cl + hydrogen chloride, Cl", "type": "chlorination of a saturated carbon", "delta_h_ev": -1.216, "gibbs_energy_of_reaction_ev": -1.158}
{"reaction": "COCCCCCCl -> C=CCCCOC + hydrogen chloride, Cl", "type": "loss of hydrogen chloride", "delta_h_ev": 0.637, "gibbs_energy_of_reaction_ev": 0.181}
{"reaction": "Cn1nnnc1N + chlorine, ClCl -> Nc1nnnn1CCl + hydrogen chloride, Cl", "type": "chlorination of a saturated carbon", "delta_h_ev": -1.178, "gibbs_energy_of_reaction_ev": -1.135}